Relaxed molecules, calculated positions (Å). Atoms in no particular order

H1: at (0.228, 1.575, -2.599)
H2: at (0.828, -3.810, 1.025)
C3: at (-0.120, 0.456, -0.004)
C4: at (0.318, -1.775, 0.700)
H5: at (0.583, 0.481, 2.914)
H6: at (1.635, 1.321, -0.900)
C7: at (0.969, -3.052, 0.264)
C8: at (1.097, 1.365, 0.046)
H9: at (-0.607, 0.433, 0.970)
C10: at (-2.378, -0.028, -0.964)
C11: at (-1.147, 0.867, -1.058)
S12: at (2.320, 0.921, 1.294)
H13: at (2.071, 1.127, 3.625)
H14: at (-0.209, -0.130, -2.730)
H15: at (-2.785, -0.038, 0.046)
H16: at (0.963, 2.228, 2.795)
H17: at (-1.443, 1.888, -0.802)
H18: at (0.773, 2.395, 0.205)
C19: at (-0.583, 0.861, -2.475)
H20: at (-3.156, 0.318, -1.644)
H21: at (-2.126, -1.052, -1.237)
O22: at (0.331, -0.875, -0.303)
C23: at (1.372, 1.219, 2.797)
O24: at (-0.158, -1.573, 1.788)
H25: at (2.032, -2.867, 0.118)
H26: at (0.553, -3.380, -0.686)
H27: at (-1.364, 1.120, -3.188)

SMILES: CSC[C@H](OC(C)=O)C(C)C


O1: at (0.326, 0.578, -1.104)
O2: at (0.672, -0.910, 0.544)
O3: at (-1.801, 2.184, -0.265)
H4: at (2.496, -1.741, 0.765)
H5: at (-1.094, 2.154, -0.927)
H6: at (-1.430, 0.390, 1.433)
H7: at (-1.926, -0.964, 0.395)
H8: at (2.527, -0.068, 0.138)
O9: at (-2.303, 0.833, -0.388)
C10: at (-0.071, -0.053, -0.157)
C11: at (-1.475, 0.029, 0.404)
C12: at (2.029, -1.033, 0.091)
H13: at (2.050, -1.398, -0.931)

SMILES: COC(=O)COO


H1: at (2.242, -0.685, -0.538)
H2: at (-1.581, -0.558, -0.104)
O3: at (0.137, -1.275, -1.992)
H4: at (-1.382, -2.545, 2.203)
H5: at (1.002, 4.364, -0.218)
C6: at (-1.634, -2.267, 1.178)
H7: at (0.955, -1.628, -3.923)
C8: at (-2.269, 0.072, 1.828)
H9: at (0.313, -0.604, 2.252)
N10: at (0.415, 0.889, 0.828)
C11: at (1.057, -0.207, -2.236)
H12: at (-2.077, 1.133, 1.673)
H13: at (-0.357, 3.265, 0.163)
H14: at (1.013, 3.373, 1.272)
C15: at (1.915, 0.205, -1.071)
O16: at (1.407, 2.422, -0.529)
C17: at (1.232, -1.503, -2.884)
C18: at (1.176, 1.141, -0.148)
C19: at (0.103, -0.482, 1.185)
C20: at (0.718, 3.414, 0.226)
H21: at (2.794, 0.729, -1.444)
H22: at (0.699, -1.217, 0.640)
H23: at (0.637, 0.604, -2.820)
H24: at (-3.321, -0.125, 1.621)
C25: at (-1.375, -0.785, 0.945)
H26: at (1.990, -2.180, -2.508)
H27: at (-2.088, -0.153, 2.881)
H28: at (-2.685, -2.507, 1.018)
H29: at (-1.039, -2.881, 0.501)

SMILES: CO/C(C[C@H]1CO1)=N/CC(C)C